# Calculated electron affinities of radicals (isolated molecules, 298.15 K, ±0.6 kcal/mol)

radical: anion; electron affinity (kcal/mol)
[CH2]C(=O)NC(NC(=O)c1ccccc1)N(C)C: [CH2-]C(=O)NC(NC(=O)c1ccccc1)N(C)C; 53.2
CC(=O)[N]C(NC(=O)c1ccccc1)N(C)C: CC(=O)[N-]C(NC(=O)c1ccccc1)N(C)C; 78.1
CC(=O)NC([N]C(=O)c1ccccc1)N(C)C: CC(=O)NC([N-]C(=O)c1ccccc1)N(C)C; 82.5